# Isomers, calculated (isolated molecules, 298.15 K)

## C6H12O (±0.17 kcal/mol)

| isomer | enthalpy above the lowest of these (kcal/mol) |
| --- | --- |
| CC/C=C\CCO | 1.0 |
| CC/C=C/CCO | 0.0 |

## C10H19NO2 (±0.6 kcal/mol)

| isomer | enthalpy above the lowest of these (kcal/mol) |
| --- | --- |
| O[C@H]1CCN[C@H]2CCCOCC[C@H]12 | 16.8 |
| CC(=O)O/C=C/N(C)CC(C)(C)C | 13.2 |
| CC(=O)CCOC(=N)CC(C)(C)C | 0.0 |

## C12H13NO3 (±0.3 kcal/mol)

| isomer | enthalpy above the lowest of these (kcal/mol) |
| --- | --- |
| O=[N+]([O-])c1ccc([C@H](O)/C=C\C2CC2)cc1 | 1.4 |
| O=[N+]([O-])c1ccc([C@H](O)/C=C/C2CC2)cc1 | 0.0 |

## C3H7NOS (±0.16 kcal/mol)

| isomer | enthalpy above the lowest of these (kcal/mol) |
| --- | --- |
| C/N=C(/S)CO | 7.6 |
| C/N=C(\S)CO | 0.0 |

## C6H6N2O4 (±0.2 kcal/mol)

| isomer | enthalpy above the lowest of these (kcal/mol) |
| --- | --- |
| C=C[C@H]1C(=O)NC(=O)[C@H]1[N+](=O)[O-] | 1.4 |
| C=C[C@H]1C(=O)NC(=O)[C@@H]1[N+](=O)[O-] | 0.0 |

## C9H15NO2 (±0.2 kcal/mol)

| isomer | enthalpy above the lowest of these (kcal/mol) |
| --- | --- |
| C=CCCOC(=O)/C=C\N(C)C | 5.4 |
| C=CCCOC(=O)/C=C/N(C)C | 0.0 |